Electron affinities of radicals (calculated, isolated molecules, 298.15 K, from a machine-learned potential, ±0.02 eV)

radical	anion	electron affinity (eV)
CSC(=O)[CH]c1cccs1	CSC(=O)[CH-]c1cccs1	2.145
CSC(=O)[CH]c1ccccc1	CSC(=O)[CH-]c1ccccc1	2.248
CSC(=O)[CH]c1ccncc1	CSC(=O)[CH-]c1ccncc1	2.666